Distorted molecules: calculated positions (Å), relaxed positions (Å), forces (meV/Å, ±9) and work on the way back, half of force times distance (meV); atoms in the order of the SMILES, hydrogens last

C[S@@](=O)/C=N/CC=O

atom x y z x0 y0 z0 Fx Fy Fz work
C1 -1.722 0.435 -1.640 -1.731 0.415 -1.615 -191 -648 1896 31
S2 -0.055 0.835 -2.088 -0.057 0.872 -2.096 203 1777 -604 35
O3 -0.001 2.337 -2.245 -0.025 2.344 -2.244 32 -1289 10 -5
C4 0.607 0.543 -0.483 0.621 0.534 -0.464 1269 -3716 1143 36
N5 1.046 -0.659 -0.162 1.035 -0.622 -0.181 -1032 2709 -1345 69
C6 1.494 -0.828 1.203 1.473 -0.835 1.180 -183 -967 -1078 18
C7 0.308 -1.088 2.086 0.300 -1.097 2.104 -1124 -299 1566 20
O8 -0.853 -0.815 1.831 -0.842 -0.833 1.833 1354 -219 8 9
H9 -1.725 -0.636 -1.347 -1.734 -0.636 -1.331 -57 603 -150 -1
H10 -2.039 1.058 -0.756 -2.043 1.046 -0.786 263 -530 -1038 18
H11 -2.342 0.576 -2.496 -2.361 0.587 -2.484 -412 275 -532 2
H12 0.633 1.381 0.184 0.638 1.419 0.183 -41 752 303 14
H13 2.004 0.057 1.539 2.005 0.029 1.598 444 324 552 12
H14 2.156 -1.725 1.223 2.147 -1.689 1.225 -312 790 256 16
H15 0.565 -1.561 3.095 0.570 -1.534 3.080 -212 438 -986 13

Sum of the work: 288 meV. Energy above the relaxed shape: 298 meV

CC(=O)C/C=C/N(C)CCN

atom x y z x0 y0 z0 Fx Fy Fz work
C1 0.415 -1.098 3.533 0.408 -1.062 3.564 291 2974 -297 48
C2 -0.779 -0.158 3.369 -0.794 -0.169 3.383 -1213 806 347 7
O3 -1.240 0.517 4.291 -1.214 0.528 4.282 925 -900 -1023 12
C4 -1.501 -0.116 1.969 -1.439 -0.162 2.007 4725 -3120 510 228
C5 -0.509 0.482 0.972 -0.536 0.459 0.980 -960 -1128 -446 24
C6 0.042 -0.250 -0.029 0.036 -0.260 -0.002 -75 1048 1358 13
N7 1.014 0.158 -0.936 0.964 0.176 -0.923 -1495 -2042 1439 28
C8 1.303 1.492 -0.936 1.304 1.579 -0.910 -356 4312 2372 218
C9 0.935 -0.451 -2.211 1.003 -0.485 -2.215 3425 -2890 463 165
C10 -0.007 0.021 -3.208 -0.010 0.051 -3.228 -1044 2006 -387 36
N11 -1.398 -0.086 -2.862 -1.410 -0.076 -2.853 -1748 -1164 2634 17
H12 1.273 -0.730 2.952 1.213 -0.726 2.912 -471 -302 -403 22
H13 0.129 -2.052 3.254 0.165 -2.084 3.271 -252 -1942 -511 22
H14 0.771 -1.014 4.525 0.733 -1.037 4.600 -47 -325 1221 50
H15 -1.629 -1.233 1.769 -1.662 -1.193 1.721 -425 1485 -178 41
H16 -2.343 0.427 2.120 -2.376 0.387 2.096 -2675 1379 94 15
H17 -0.367 1.522 1.085 -0.333 1.517 1.082 396 945 1 4
H18 -0.234 -1.278 -0.027 -0.204 -1.314 -0.095 26 -750 -519 32
H19 0.390 2.156 -1.055 0.453 2.227 -1.154 775 -469 -556 35
H20 2.108 1.782 -1.561 2.096 1.757 -1.634 373 -16 -1238 43
H21 1.678 1.907 0.055 1.666 1.857 0.079 -407 -1090 -589 23
H22 0.887 -1.576 -2.059 0.828 -1.550 -2.048 -577 1115 -61 31
H23 1.984 -0.395 -2.560 2.011 -0.378 -2.623 -367 284 -603 16
H24 0.199 -0.547 -4.088 0.144 -0.465 -4.178 -51 -88 -953 41
H25 0.093 1.111 -3.398 0.195 1.107 -3.416 626 -650 -207 35
H26 -1.643 -1.125 -2.779 -1.661 -1.051 -2.742 248 2013 193 76
H27 -1.558 0.375 -1.867 -1.579 0.367 -1.959 356 -1491 -2663 125

Sum of the work: 1407 meV. Energy above the relaxed shape: 1401 meV

C=CC/C=C/C=C/C=C/C#CC

atom x y z x0 y0 z0 Fx Fy Fz work
C1 -1.459 2.436 5.527 -1.362 2.413 5.520 3607 -3385 253 213
C2 -0.817 2.404 4.347 -0.771 2.480 4.329 -2213 3499 -1565 96
C3 0.276 1.551 3.943 0.364 1.598 3.895 289 5848 -10706 407
C4 -0.070 0.750 2.661 -0.026 0.736 2.733 -1063 -4200 1330 54
C5 0.602 0.586 1.459 0.543 0.786 1.520 1659 7058 7635 890
C6 0.242 -0.059 0.375 0.134 -0.046 0.411 -10964 -5276 16122 848
C7 0.662 0.020 -0.662 0.703 -0.006 -0.812 8999 29 -24131 1994
C8 0.267 -0.799 -1.918 0.287 -0.843 -1.909 -2288 -1909 1869 28
C9 0.827 -0.832 -3.163 0.859 -0.802 -3.130 1221 2717 2643 104
C10 0.379 -1.549 -4.256 0.459 -1.628 -4.215 -104 -1058 -813 21
C11 0.105 -2.262 -5.193 0.135 -2.324 -5.150 134 489 24 -13
C12 -0.235 -3.093 -6.315 -0.263 -3.167 -6.272 -1972 -3027 -518 128
H13 -0.978 1.623 6.227 -1.032 1.705 6.269 -1544 1815 -689 102
H14 -2.148 3.149 5.843 -2.187 3.062 5.777 -1096 733 365 -23
H15 -1.129 3.167 3.522 -1.128 3.195 3.596 402 -1322 1533 38
H16 0.628 1.106 4.662 0.667 0.973 4.738 3600 -5532 7188 711
H17 1.281 2.222 3.475 1.224 2.210 3.612 -2717 -1234 1631 197
H18 -0.857 -0.120 2.992 -0.846 0.043 2.900 1442 2092 -1300 238
H19 1.316 1.456 1.356 1.359 1.481 1.342 -119 -1146 -187 -16
H20 -0.609 -0.698 0.589 -0.680 -0.742 0.589 -254 -470 -290 19
H21 1.514 0.605 -0.959 1.516 0.688 -0.995 398 678 386 22
H22 -0.613 -1.590 -1.656 -0.525 -1.539 -1.730 1919 1947 -889 167
H23 1.699 -0.113 -3.275 1.670 -0.106 -3.312 -1039 -953 -248 16
H24 -0.828 -2.585 -7.122 -0.710 -2.569 -7.064 1006 -168 636 76
H25 -1.064 -3.910 -5.929 -0.990 -3.911 -5.955 2173 1694 -854 91
H26 0.660 -3.687 -6.734 0.598 -3.688 -6.687 -1475 1081 577 59

Sum of the work: 6468 meV. Energy above the relaxed shape: 6014 meV

COC(C=O)(C[SiH3])OC

atom x y z x0 y0 z0 Fx Fy Fz work
C1 -0.562 -0.474 -2.110 -0.568 -0.534 -2.191 -599 -2263 -4985 272
O2 -0.107 -0.659 -0.882 -0.056 -0.740 -0.879 3140 -3765 297 233
C3 -0.118 0.299 -0.050 -0.172 0.348 -0.014 -4408 4141 3960 292
C4 -1.701 0.811 0.081 -1.622 0.806 0.180 2236 -1469 983 141
O5 -2.629 0.061 -0.060 -2.564 0.063 0.087 32 207 -267 -18
C6 0.348 -0.176 1.376 0.397 -0.114 1.322 2821 1293 -2588 179
Si7 -0.552 -1.639 2.070 -0.442 -1.597 2.127 1752 154 2205 162
O8 0.508 1.633 -0.460 0.451 1.508 -0.521 -11400 -1502 2767 334
C9 1.657 1.397 -0.693 1.843 1.389 -0.761 15587 2364 -3475 1558
H10 -0.182 0.396 -2.598 -0.138 0.360 -2.643 354 723 -239 0
H11 -1.623 -0.477 -2.128 -1.653 -0.456 -2.180 -1075 295 -86 21
H12 -0.278 -1.401 -2.791 -0.275 -1.409 -2.763 -260 1813 1519 14
H13 -1.761 1.783 0.522 -1.734 1.871 0.439 -449 1237 90 45
H14 0.301 0.770 1.929 0.397 0.726 2.020 108 -507 514 40
H15 1.540 -0.424 1.217 1.440 -0.395 1.159 -2873 447 623 132
H16 0.309 -1.976 3.366 0.359 -1.921 3.326 -1013 221 -1210 5
H17 -0.481 -2.752 1.194 -0.461 -2.764 1.232 -54 -820 -717 -9
H18 -1.891 -1.299 2.456 -1.812 -1.266 2.556 -709 107 146 -19
H19 2.477 1.491 0.098 2.409 1.392 0.171 -1239 -470 529 85
H20 2.137 2.413 -1.258 2.126 2.254 -1.350 -1067 -2589 332 196
H21 2.025 0.481 -1.208 2.071 0.478 -1.317 -885 383 -397 1

Sum of the work: 3663 meV. Energy above the relaxed shape: 3511 meV